Distorted molecules, calculated positions (pm) and forces (nN, ±0.014). Atoms in the order of the SMILES, hydrogens last

**O=C[C@@H](Cc1cccs1)c1ccco1**

Energy above the relaxed shape: 1125 zJ

24
positions, forces
O 147.2 187.0 285.0 12.164 -6.582 15.783
C 84.5 196.2 193.9 -7.981 4.514 -11.234
C 62.4 106.4 80.7 -3.252 0.646 -5.057
C 124.2 -22.6 112.5 15.738 8.638 -24.873
C 108.3 -137.5 -21.5 13.117 13.863 6.239
C 207.2 -126.5 -120.9 -3.404 -5.062 -1.241
C 150.2 -227.5 -220.7 1.046 3.077 1.475
C 23.3 -273.8 -185.7 2.205 -1.003 -1.417
S -24.1 -213.4 -28.2 -7.488 -6.236 -3.386
C -91.4 106.8 34.1 10.592 -5.219 12.297
C -162.9 138.6 -63.7 -1.472 6.079 -10.152
C -297.3 114.2 -31.0 -1.942 -0.586 0.768
C -299.9 62.7 93.1 2.835 -5.069 4.310
O -157.2 45.7 138.3 -5.516 2.313 -2.921
H 53.3 293.7 198.3 -4.457 4.956 -3.459
H 112.4 146.5 -9.3 0.243 0.388 0.809
H 91.0 -67.8 176.2 -9.623 -13.324 21.381
H 253.6 2.3 117.0 -6.462 -1.842 0.509
H 310.8 -77.2 -118.4 -3.350 -1.330 0.014
H 204.4 -249.9 -313.0 -0.826 -0.393 0.480
H -22.1 -356.2 -241.4 -0.475 0.840 0.771
H -119.0 197.8 -150.6 -1.658 -1.795 1.783
H -381.5 130.9 -93.4 -0.791 0.172 -0.435
H -360.5 -7.5 161.2 0.761 2.957 -2.437

**CN(/C=C\C(F)(F)F)CC=O**

Energy above the relaxed shape: 685 zJ

19
positions, forces
C -25.7 -188.4 -135.4 2.462 -5.407 0.069
N -34.5 -63.7 -71.1 2.973 8.851 3.652
C -114.3 -31.8 37.6 -4.979 -9.568 -5.125
C -153.6 63.6 120.7 9.602 1.389 -5.472
C -74.6 178.5 133.9 6.169 7.265 4.432
F -108.5 262.5 241.6 0.018 -2.770 -2.637
F -69.5 258.2 28.2 -0.674 0.606 -0.960
F 75.0 164.4 159.1 -4.590 -0.980 -0.347
C 95.8 27.5 -83.0 -7.757 0.773 -2.328
C 205.0 -26.4 5.3 1.000 29.480 -18.838
O 204.5 -114.6 61.6 -0.660 -29.279 18.876
H -121.7 -245.0 -123.2 1.178 1.031 -0.834
H 14.1 -189.1 -248.4 -1.990 0.859 4.026
H 52.2 -252.0 -75.2 -1.898 1.210 -2.115
H -192.4 -118.0 38.3 1.857 1.977 0.570
H -225.4 57.8 182.3 -8.336 -1.648 6.699
H 107.2 6.7 -189.4 2.056 0.710 -0.110
H 60.6 144.1 -75.3 2.188 -5.141 0.071
H 290.7 41.5 -6.7 1.380 0.642 0.367

**C=CCC(=O)O/N=C\OC(C)=O**

Energy above the relaxed shape: 75 zJ

21
positions, forces
C 349.5 -265.5 -130.4 -1.168 -5.144 -0.213
C 231.6 -289.8 -71.5 0.328 4.777 -0.053
C 148.7 -174.1 -12.3 1.525 -0.810 0.402
C 6.0 -171.5 -61.9 2.785 0.709 0.915
O -43.8 -257.3 -124.8 -1.922 -1.421 -1.273
O -48.8 -54.6 -20.7 -0.281 0.581 0.384
N -182.8 -40.7 -58.4 2.788 -6.380 -2.442
C -227.7 66.7 -26.0 -5.807 7.168 2.356
O -161.7 161.8 47.4 1.165 -0.222 -0.120
C -228.2 276.5 81.6 -3.197 -0.035 -1.153
C -142.4 370.1 157.4 2.859 -1.776 1.243
O -344.7 294.3 52.0 1.935 -0.104 0.557
H 405.7 -350.5 -175.0 -0.639 1.281 0.666
H 390.8 -171.4 -139.1 1.112 2.939 -0.126
H 186.2 -383.3 -66.6 -0.680 -2.424 0.017
H 198.4 -77.3 -27.8 -0.366 -0.448 -0.238
H 144.7 -185.3 96.8 -0.186 -0.046 -0.174
H -335.4 88.7 -48.1 2.054 -0.269 0.275
H -103.5 315.4 248.3 -1.004 1.016 -1.207
H -195.9 459.1 185.0 -0.105 0.326 -0.056
H -48.6 389.1 101.0 -1.195 0.283 0.243

**C/C=C\C=C/c1ccc(OC)cc1**

Energy above the relaxed shape: 991 zJ

27
positions, forces
C -359.7 262.0 -232.9 10.716 -6.673 -31.881
C -215.8 191.6 -251.7 3.585 -0.473 2.843
C -140.3 149.0 -137.7 -10.078 5.240 -6.118
C -182.4 171.0 -11.1 -0.299 -0.515 13.941
C -120.6 115.9 119.3 -2.622 2.400 -5.165
C -8.4 23.6 120.1 4.304 -3.462 -3.480
C 99.8 34.3 211.8 -10.302 6.010 -0.951
C 194.2 -49.3 221.9 11.701 -5.286 4.089
C 212.8 -154.7 135.7 0.449 -1.103 -3.395
O 326.8 -222.7 141.7 1.614 -4.408 0.022
C 336.1 -345.4 51.2 -7.664 7.678 -2.069
C 129.4 -172.2 28.1 -5.337 0.133 -3.209
C 21.3 -79.8 16.6 1.465 3.023 7.593
H -377.6 263.2 -150.7 -6.958 0.792 27.024
H -412.2 185.1 -302.3 -0.456 2.696 2.503
H -344.0 351.0 -289.0 -1.082 1.633 0.063
H -154.5 178.0 -351.0 -3.137 0.757 2.682
H -54.5 108.1 -149.9 8.838 -4.482 -1.709
H -264.7 241.6 19.5 1.246 -1.406 -1.443
H -159.1 149.0 222.4 0.762 -0.423 -3.101
H 85.9 115.6 275.4 0.620 1.924 2.256
H 283.2 -38.2 296.1 -2.932 0.002 -1.850
H 417.4 -386.2 81.8 8.204 -4.386 3.179
H 248.4 -414.2 66.2 1.226 1.576 -0.836
H 355.3 -299.0 -50.6 -1.291 -1.807 1.473
H 124.4 -258.2 -48.2 1.077 2.435 2.370
H -62.2 -81.9 -38.7 -3.649 -1.875 -4.831

**C#CC[C@@H](CO)CP(C)C**

Energy above the relaxed shape: 205 zJ

25
positions, forces
C -262.0 -42.9 -259.6 9.926 -3.362 1.714
C -145.6 -83.6 -239.4 -5.219 2.068 -0.529
C -6.8 -123.8 -210.2 -1.323 2.773 1.173
C 36.1 -107.0 -62.3 -4.216 2.956 0.238
C 169.9 -162.8 -48.3 3.647 6.753 4.770
O 202.9 -179.7 95.2 0.017 0.359 -2.218
C 24.2 45.2 -24.0 -3.067 -0.903 -0.739
P 58.6 88.9 148.6 1.334 0.266 0.881
C 14.8 266.5 150.1 1.957 -1.864 -11.183
C -84.4 20.8 235.2 -0.190 -0.888 1.213
H -357.5 -15.4 -273.9 -4.154 1.235 -0.722
H 58.5 -64.6 -275.4 0.164 -0.494 0.198
H 2.2 -225.6 -228.5 0.473 -2.999 -1.399
H -33.4 -159.5 6.8 0.446 -0.086 -1.109
H 241.3 -83.6 -96.0 -1.096 -2.879 0.886
H 176.6 -256.3 -85.2 0.846 -4.677 -2.518
H 214.2 -90.8 132.2 -0.094 -0.294 -0.052
H -80.2 83.2 -49.9 1.586 -1.122 0.510
H 86.3 102.5 -88.7 1.465 0.773 -0.789
H 15.8 307.8 237.7 0.219 3.462 8.353
H -81.7 286.4 100.3 0.461 -0.213 0.273
H 97.8 320.0 85.0 -2.582 -1.475 1.979
H -80.4 59.5 340.0 -0.411 -0.732 -1.309
H -176.7 46.5 186.1 -0.801 0.845 -0.085
H -84.9 -89.2 234.6 0.612 0.496 0.466

**CC(=O)O[C@@H]1CCC=C1C#N**

Energy above the relaxed shape: 68 zJ

20
positions, forces
C -207.9 139.2 199.5 -2.850 4.185 -2.713
C -173.7 89.4 61.7 0.278 0.054 2.516
O -248.3 67.8 -28.3 -1.292 -0.055 -1.281
O -42.3 65.6 56.9 1.250 -0.973 -1.144
C 1.6 14.4 -71.0 1.050 2.139 -1.972
C -18.0 -135.0 -94.1 0.306 -0.070 3.258
C 115.3 -199.3 -42.7 -0.780 0.718 -4.784
C 212.1 -87.3 -54.9 1.809 -0.420 -0.277
C 154.0 30.2 -74.6 -0.710 1.302 0.631
C 223.9 157.5 -80.4 -4.424 -7.871 0.308
N 271.4 258.7 -88.2 3.353 6.782 -0.440
H -185.3 71.0 272.4 1.353 -2.829 2.673
H -317.6 158.4 204.7 1.398 -0.063 -0.209
H -153.8 233.9 219.7 -0.442 -0.972 -0.169
H -47.2 74.4 -150.2 0.282 -0.465 0.830
H -103.7 -167.8 -33.9 0.207 -0.126 -0.694
H -35.9 -154.1 -198.3 0.008 -0.174 -0.591
H 142.3 -284.5 -106.6 0.059 0.235 0.602
H 110.4 -229.1 55.9 -0.393 -1.370 3.388
H 320.2 -100.0 -48.5 -0.461 -0.025 0.067

**N#CC(=O)C1CC1**

Energy above the relaxed shape: 423 zJ

12
positions, forces
N -140.9 274.0 -179.5 -1.678 6.044 -2.412
C -112.6 170.9 -144.3 2.118 -8.964 5.371
C -64.1 27.2 -84.8 -7.034 1.716 -21.911
O -73.6 -56.1 -180.9 0.111 1.855 6.234
C 10.8 30.8 19.6 8.405 1.347 15.583
C -14.7 -91.7 112.6 5.195 0.622 -6.297
C 134.1 -64.1 41.6 -14.644 -2.975 -5.175
H 14.6 130.4 73.3 0.109 -2.160 -1.237
H -11.7 -84.2 215.5 -0.819 0.385 2.758
H -69.9 -161.3 51.2 -0.255 -0.798 1.345
H 148.3 -131.8 -38.6 0.815 -0.444 -0.892
H 200.5 -38.4 104.2 7.677 3.375 6.632

**C=C/C=C/[C@@H](CC#N)OC=C**

Energy above the relaxed shape: 349 zJ

22
positions, forces
C 51.9 -409.9 -86.6 -0.869 -0.856 -1.051
C -35.8 -311.3 -76.5 13.557 4.867 3.195
C 21.8 -174.1 -33.5 -11.303 -2.654 -1.781
C -70.1 -76.7 -14.5 4.230 2.183 0.520
C -28.3 63.1 25.3 2.184 -0.321 -0.373
C -31.4 163.7 -93.2 -0.114 3.994 6.787
C 69.6 137.8 -183.4 3.185 -0.562 -3.617
N 149.3 118.5 -265.0 0.261 -0.147 0.184
O -111.1 108.0 130.6 -0.482 -1.856 -1.986
C -65.7 204.1 206.2 4.680 5.817 3.870
C 54.6 277.0 212.7 -4.240 -12.825 -11.704
H 157.9 -401.9 -76.6 0.538 0.780 0.545
H 19.9 -504.0 -120.9 -0.643 -1.926 -0.349
H -130.4 -308.3 -90.8 -9.854 -0.810 -1.668
H 116.6 -156.5 -11.8 6.702 0.556 1.196
H -172.0 -79.6 -34.8 -2.709 -1.251 -0.605
H 76.5 62.1 59.4 -0.447 -0.306 0.230
H -20.2 274.8 -50.5 -0.447 -3.817 -1.424
H -123.4 154.6 -137.5 -3.738 0.067 -2.007
H -135.7 228.8 282.0 -1.296 0.056 0.807
H 123.8 251.6 125.8 -0.730 1.179 2.476
H 72.9 350.8 269.7 1.534 7.825 6.757